Calculated molecules in contact (gas phase, best geometry found, against the relaxed molecules far apart, from a machine-learned potential, ±0.004 eV):

pair,binding energy (eV),closest contact
CC(Cl)Cl with dimethyl sulfide (CSC),0.163,H···H 2.51 Å
N/C=C/Cl with hydrogen chloride (Cl),0.262,N···H 1.88 Å
N/C=C/C=C/F with methanol (CO),0.212,H···O 2.07 Å
SC[SiH2]Br with furan (c1ccoc1),0.165,H···O 2.60 Å
CSBCCN with benzonitrile (N#Cc1ccccc1),0.172,H···C 2.92 Å
C/C(O)=N/O with trimethylamine (CN(C)C),0.513,H···N 1.74 Å